# Conformers (computed, gas phase, atoms numbered as in the SMILES, hydrogens last, from a machine-learned potential, ±0.1 kcal/mol)

## CN(C)[C@]1(Nc2cn[nH]c2)CC[C@H](NO)[C@@](C)(C[C@H](O)S)N1

conformer	shape	relative energy (kcal/mol)
1	C1-N2-C4-N5 -55°; N2-C4-N5-C6 -171°; C4-N5-C6-C7 -70°; C12-C13-N14-O15 74°; C13-N14-O15-H39 -125°; N2 on C4 axial; N5 on C4 equatorial; N14 on C13 equatorial; C17 on C16 axial; C18 on C16 equatorial; hydrogen bond N22-H···O20 2.10 Å	0.00
2	C1-N2-C4-N5 -58°; N2-C4-N5-C6 -178°; C4-N5-C6-C7 -81°; C12-C13-N14-O15 74°; C13-N14-O15-H39 -125°; N2 on C4 axial; N5 on C4 equatorial; N14 on C13 equatorial; C17 on C16 axial; C18 on C16 equatorial; hydrogen bond N22-H···O20 2.14 Å	1.12
3	C1-N2-C4-N5 -59°; N2-C4-N5-C6 171°; C4-N5-C6-C7 -169°; C12-C13-N14-O15 59°; C13-N14-O15-H39 126°; N2 on C4 axial; N5 on C4 equatorial; N14 on C13 equatorial; C17 on C16 axial; C18 on C16 equatorial; hydrogen bond O20-H···N22 2.01 Å	2.39
4	C1-N2-C4-N5 -55°; N2-C4-N5-C6 -57°; C4-N5-C6-C7 13°; C12-C13-N14-O15 -45°; C13-N14-O15-H39 -131°; hydrogen bond O20-H···N22 1.85 Å	2.92
5	C1-N2-C4-N5 66°; N2-C4-N5-C6 171°; C4-N5-C6-C7 -98°; C12-C13-N14-O15 63°; C13-N14-O15-H39 -127°; hydrogen bond N14-H···O20 2.15 Å	4.54

## COCNC(=O)[C@H](N)CCO

conformer	shape	relative energy (kcal/mol)
1	C1-O2-C3-N4 71°; O2-C3-N4-C5 -103°; C3-N4-C5-O6 -2°; N4-C5-C7-N8 -12°; C5-C7-N8-H19 154°; hydrogen bond N4-H···N8 2.09 Å; hydrogen bond O11-H···O6 1.80 Å	0.00
2	C1-O2-C3-N4 177°; O2-C3-N4-C5 -93°; C3-N4-C5-O6 -8°; N4-C5-C7-N8 -14°; C5-C7-N8-H19 150°; hydrogen bond N4-H···N8 2.11 Å; hydrogen bond N8-H···O11 2.15 Å	2.98

## CC(C)(CN)[C@H]1[C@H](F)[C@H](N)S[C@@]1(O)F

conformer	shape	relative energy (kcal/mol)
1	C1-C2-C4-N5 71°; C2-C4-N5-H23 -60°; C1-C2-C6-C7 69°; C7-C9-N10-H28 178°; S11-C12-O13-H30 -147°; hydrogen bond O13-H···N5 1.78 Å	0.00
2	C1-C2-C4-N5 68°; C2-C4-N5-H23 -178°; C1-C2-C6-C7 83°; C7-C9-N10-H28 170°; S11-C12-O13-H30 -155°; hydrogen bond O13-H···N5 1.75 Å	0.86
3	C1-C2-C4-N5 -175°; C2-C4-N5-H23 51°; C1-C2-C6-C7 74°; C7-C9-N10-H28 -72°; S11-C12-O13-H30 170°; hydrogen bond O13-H···N5 1.71 Å	2.57
4	C1-C2-C4-N5 -179°; C2-C4-N5-H23 -165°; C1-C2-C6-C7 -38°; C7-C9-N10-H28 -61°; S11-C12-O13-H30 46°	5.27

## CC(C)(CN)[C@H]1[C@H](F)[C@@H](N)S[C@@]1(O)F

conformer	shape	relative energy (kcal/mol)
1	C1-C2-C4-N5 -56°; C2-C4-N5-H23 171°; C1-C2-C6-C7 -46°; C7-C9-N10-H28 73°; S11-C12-O13-H30 172°; hydrogen bond O13-H···N5 1.70 Å	0.00
2	C1-C2-C4-N5 -178°; C2-C4-N5-H23 -164°; C1-C2-C6-C7 -38°; C7-C9-N10-H28 52°; S11-C12-O13-H30 45°	4.71
3	C1-C2-C4-N5 172°; C2-C4-N5-H23 -97°; C1-C2-C6-C7 -52°; C7-C9-N10-H28 -169°; S11-C12-O13-H30 48°	5.13
4	C1-C2-C4-N5 59°; C2-C4-N5-H23 -148°; C1-C2-C6-C7 74°; C7-C9-N10-H28 53°; S11-C12-O13-H30 45°; hydrogen bond N5-H···O13 2.16 Å	5.29
5	C1-C2-C4-N5 172°; C2-C4-N5-H23 -98°; C1-C2-C6-C7 -52°; C7-C9-N10-H28 52°; S11-C12-O13-H30 47°	5.57

## O=C(O)[C@@H]1CCO[C@@H]1C(=O)O

conformer	shape	relative energy (kcal/mol)
1	O1-C2-O3-H12 2°; O1-C2-C4-C5 72°; O7-C8-C9-O10 -176°; C8-C9-O11-H19 -6°; hydrogen bond O11-H···O7 1.95 Å	0.00
2	O1-C2-O3-H12 7°; O1-C2-C4-C5 9°; O7-C8-C9-O10 -175°; C8-C9-O11-H19 -1°; hydrogen bond O11-H···O7 1.90 Å	1.05
3	O1-C2-O3-H12 2°; O1-C2-C4-C5 27°; O7-C8-C9-O10 -24°; C8-C9-O11-H19 174°	1.09
4	O1-C2-O3-H12 -5°; O1-C2-C4-C5 -106°; O7-C8-C9-O10 -175°; C8-C9-O11-H19 -5°; hydrogen bond O11-H···O7 1.93 Å	1.16
5	O1-C2-O3-H12 171°; O1-C2-C4-C5 1°; O7-C8-C9-O10 -176°; C8-C9-O11-H19 -4°; hydrogen bond O3-H···O10 1.93 Å; hydrogen bond O11-H···O7 1.91 Å	1.95

## NCOc1cccc(CO)c1

conformer	shape	relative energy (kcal/mol)
1	H12-N1-C2-O3 -60°; N1-C2-O3-C4 -179°; C2-O3-C4-C5 179°; C7-C8-C9-O10 135°; C8-C9-O10-H21 -56°	0.00
2	H12-N1-C2-O3 -57°; N1-C2-O3-C4 -72°; C2-O3-C4-C5 173°; C7-C8-C9-O10 -123°; C8-C9-O10-H21 56°	0.04
3	H12-N1-C2-O3 -60°; N1-C2-O3-C4 180°; C2-O3-C4-C5 0°; C7-C8-C9-O10 -46°; C8-C9-O10-H21 -54°	0.28
4	H12-N1-C2-O3 60°; N1-C2-O3-C4 179°; C2-O3-C4-C5 1°; C7-C8-C9-O10 -28°; C8-C9-O10-H21 175°	1.44
5	H12-N1-C2-O3 60°; N1-C2-O3-C4 -179°; C2-O3-C4-C5 179°; C7-C8-C9-O10 16°; C8-C9-O10-H21 -174°	1.50